## Enthalpies of isomers (computed, gas phase, 298.15 K, ±1.2 kJ/mol)

### C7H11FN2O

isomer	ΔH relative to the lowest isomer listed (kJ/mol)
C=C[C@H](N/C=C\CF)C(N)=O	3.0
C=C[C@H](N/C=C/CF)C(N)=O	0.0

### C18H27N3

isomer	ΔH relative to the lowest isomer listed (kJ/mol)
Nc1cccc(/N=N/[C@]23CCCCCC[C@@H]2CCCC3)c1	3.5
Nc1cccc(/N=N/[C@]23CCCCCC[C@H]2CCCC3)c1	0.0

### C5H14OSi

isomer	ΔH relative to the lowest isomer listed (kJ/mol)
CC(C)COC[SiH3]	163.2
CC[SiH2]CCCO	97.9
CC(C)(C)CO[SiH3]	9.1
CO[SiH2]C(C)(C)C	2.9
CO[SiH2]CC(C)C	0.0

### C4H8BrNO2

isomer	ΔH relative to the lowest isomer listed (kJ/mol)
COCNC(=O)CBr	42.8
CC(=O)C[C@](N)(O)Br	0.0

### C7H9NO4

isomer	ΔH relative to the lowest isomer listed (kJ/mol)
C=CO[C@H](/C=C/C(N)=O)C(=O)O	10.1
C=CO[C@H](/C=C\C(N)=O)C(=O)O	0.0

### C2H3N3

isomer	ΔH relative to the lowest isomer listed (kJ/mol)
C=CN=[N+]=[N-]	121.8
N#C/C=N\N	36.6
c1c[nH]nn1	0.0

### C9H8ClF3N4O2S

isomer	ΔH relative to the lowest isomer listed (kJ/mol)
NCNc1c([N+](=O)[O-])ncc(SC(F)(F)F)c1/C=C/Cl	2.3
NCNc1c([N+](=O)[O-])ncc(SC(F)(F)F)c1/C=C\Cl	0.0

### C11H19NS

isomer	ΔH relative to the lowest isomer listed (kJ/mol)
C1C[C@H]2[C@H](CC[C@@H]3SCC[C@@H]23)CN1	37.0
C1C[C@H]2[C@H](CC[C@H]3SCC[C@@H]23)CN1	27.7
C1C[C@H]2[C@H](CC[C@@H]3SCC[C@H]23)CN1	25.6
C1C[C@H]2[C@@H](CC[C@H]3SCC[C@H]23)CN1	0.0